Bonds broken and formed, calculated (gas phase, 298.15 K, bond dissociation enthalpies in kJ/mol, from a machine-learned potential, ±2 kJ/mol):

O=C(CBr)OCCl + CCl (chloromethane) → CC(Br)C(=O)OCCl + Cl (hydrogen chloride); broken C-H in O=C(CBr)OCCl 388.5, C-Cl in CCl (chloromethane) 349.7; formed C-C in CC(Br)C(=O)OCCl 353.8, H-Cl in Cl (hydrogen chloride) 431.1; ΔH 738.2 - 784.9 = -46.7 kJ/mol